A relaxed molecule, calculated positions (Å). Atoms in the order of the SMILES, hydrogens last

atom	x (Å)	y (Å)	z (Å)
C1	-1.99	-1.54	2.73
C2	-1.79	-0.96	1.55
C3	-0.62	-0.08	1.28
O4	0.01	-0.53	0.13
C5	1.23	0.06	-0.14
C6	1.85	-0.15	-1.29
C7	1.32	-0.97	-2.42
C8	1.03	-0.12	-3.66
O9	-1.09	1.27	1.01
C10	-0.87	2.17	1.98
F11	-1.39	3.32	1.61
F12	-1.41	1.81	3.15
F13	0.44	2.36	2.22
H14	-1.30	-1.39	3.55
H15	-2.84	-2.18	2.90
H16	-2.46	-1.10	0.72
H17	0.07	-0.04	2.13
H18	1.63	0.68	0.65
H19	2.81	0.34	-1.41
H20	2.06	-1.74	-2.68
H21	0.42	-1.49	-2.11
H22	0.26	0.62	-3.44
H23	1.93	0.41	-3.98
H24	0.69	-0.74	-4.49

Bonds of each atom but hydrogen, with their lengths:
C1: C2 1.33, H14 1.08, H15 1.08
C2: C1 1.33, C3 1.49, H16 1.08
C3: C2 1.49, O4 1.39, O9 1.45, H17 1.10
O4: C3 1.39, C5 1.38
C5: O4 1.38, C6 1.32, H18 1.08
C6: C5 1.32, C7 1.49, H19 1.08
C7: C6 1.49, C8 1.53, H20 1.10, H21 1.08
C8: C7 1.53, H22 1.09, H23 1.09, H24 1.09
O9: C3 1.45, C10 1.34
C10: O9 1.34, F11 1.32, F12 1.34, F13 1.35
F11: C10 1.32
F12: C10 1.34
F13: C10 1.35

Double bonds: C1=C2, C5=C6

C3 [C@@H]: H17, O4, O9 clockwise seen from C2
C5=C6 Z: O4 and C7 on the same side

SMILES: C=C[C@@H](O/C=C\CC)OC(F)(F)F